# Bond strengths of C=CCC(C)NC(C)=O, computed (gas phase, 298.15 K, from a machine-learned potential, ±0.5 kcal/mol)

bond  radicals formed            bond dissociation enthalpy (kcal/mol)
C-C   [CH]=C + [CH2]C(C)NC(C)=O  101.3
C-C   [CH2]C=C + C[CH]NC(C)=O    69.4
C-C   C=CC[CH]NC(C)=O + [CH3]    84.6
C-N   C=CC[CH]C + CC([NH])=O     96.6
C-N   C=CCC(C)[NH] + C[C]=O      97.1
C-C   C=CCC(C)N[C]=O + [CH3]     88.0
C-H   [CH]=CCC(C)NC(C)=O + [H]   111.6
C-H   C=[C]CC(C)NC(C)=O + [H]    107.5
C-H   C=C[CH]C(C)NC(C)=O + [H]   86.7
C-H   C=CC[C](C)NC(C)=O + [H]    94.1
C-H   [CH2]C(CC=C)NC(C)=O + [H]  102.2
N-H   C=CCC(C)[N]C(C)=O + [H]    106.9
C-H   [CH2]C(=O)NC(C)CC=C + [H]  98.3